# Computed vibrations (gas phase, harmonic)

## NC(=O)c1ccc(C(=O)c2ccccc2Cc2ccccc2)cc1, C21H17NO2

Harmonic vibrations (cm^-1): 15, 25, 41, 53, 59, 65, 72, 89, 144, 152, 172, 217, 224, 259, 272, 301, 348, 376, 382, 394, 409, 414, 429, 460, 472, 495, 518, 551, 563, 594, 621, 629, 635, 641, 683, 697, 710, 733, 750, 753, 777, 782, 804, 830, 843, 859, 862, 882, 894, 920, 938, 961, 971, 988, 990, 1001, 1003, 1004, 1019, 1036, 1050, 1061, 1095, 1099, 1120, 1128, 1145, 1172, 1177, 1178, 1193, 1199, 1200, 1222, 1226, 1293, 1302, 1316, 1330, 1338, 1339, 1349, 1369, 1384, 1431, 1478, 1481, 1491, 1523, 1532, 1542, 1614, 1622, 1627, 1632, 1647, 1652, 1658, 1718, 1759, 3050, 3105, 3165, 3173, 3176, 3177, 3185, 3185, 3193, 3194, 3197, 3205, 3208, 3208, 3214, 3598, 3730
Zero-point energy: 205.1 kcal/mol
Entropy at 298.15 K (vibrations below 60 cm^-1 counted as 60): 615.4 J/(mol K)
Rotational constants (GHz): 0.386, 0.174, 0.150

## C[C@@H](CF)C(C)(C)C, C7H15F

Harmonic vibrations (cm^-1): 69, 111, 211, 219, 236, 265, 288, 298, 326, 343, 369, 382, 447, 479, 526, 749, 866, 924, 946, 950, 954, 962, 1015, 1034, 1056, 1088, 1146, 1184, 1232, 1263, 1288, 1296, 1339, 1375, 1403, 1405, 1413, 1428, 1436, 1489, 1492, 1493, 1503, 1513, 1518, 1519, 1525, 1531, 3020, 3027, 3029, 3033, 3043, 3059, 3099, 3101, 3105, 3108, 3112, 3116, 3119, 3125, 3135
Zero-point energy: 131.7 kcal/mol
Entropy at 298.15 K (vibrations below 60 cm^-1 counted as 60): 398.1 J/(mol K)
Rotational constants (GHz): 2.842, 1.347, 1.181

## O=C(O)OCc1ccc([C@@H](O)[C@H]2CCCNC2)cn1, C13H18N2O4

Harmonic vibrations (cm^-1): 16, 29, 44, 47, 55, 67, 119, 137, 164, 226, 239, 262, 266, 315, 318, 335, 341, 397, 410, 428, 436, 452, 516, 549, 559, 578, 604, 621, 649, 696, 747, 768, 796, 810, 825, 856, 863, 872, 892, 922, 935, 955, 973, 989, 1000, 1040, 1051, 1054, 1075, 1094, 1119, 1121, 1144, 1150, 1164, 1175, 1220, 1228, 1228, 1257, 1268, 1290, 1303, 1310, 1314, 1316, 1327, 1350, 1354, 1372, 1384, 1389, 1391, 1400, 1416, 1431, 1445, 1481, 1484, 1489, 1491, 1500, 1506, 1528, 1619, 1650, 1826, 2983, 2998, 3003, 3016, 3018, 3023, 3073, 3076, 3089, 3093, 3122, 3151, 3154, 3188, 3209, 3509, 3820, 3830
Zero-point energy: 194.7 kcal/mol
Entropy at 298.15 K (vibrations below 60 cm^-1 counted as 60): 567.4 J/(mol K)
Rotational constants (GHz): 0.991, 0.142, 0.137

## CC(C)(C)[C@@H](O)S, C5H12OS

Harmonic vibrations (cm^-1): 77, 205, 226, 240, 249, 272, 297, 321, 330, 365, 380, 421, 456, 544, 670, 787, 909, 938, 955, 959, 966, 1037, 1055, 1101, 1204, 1247, 1280, 1322, 1335, 1390, 1401, 1402, 1433, 1485, 1495, 1496, 1509, 1512, 1530, 2706, 3002, 3030, 3033, 3039, 3100, 3105, 3108, 3126, 3128, 3138, 3830
Zero-point energy: 103.1 kcal/mol
Entropy at 298.15 K (vibrations below 60 cm^-1 counted as 60): 383.5 J/(mol K)
Rotational constants (GHz): 2.854, 1.680, 1.404

## NC[C@@H](CO)NC(=O)c1ccccc1, C10H14N2O2

Harmonic vibrations (cm^-1): 27, 46, 67, 81, 131, 166, 175, 237, 256, 262, 300, 322, 397, 410, 434, 485, 497, 530, 625, 678, 702, 719, 725, 767, 816, 820, 862, 896, 909, 942, 948, 978, 996, 1013, 1017, 1029, 1050, 1081, 1100, 1113, 1146, 1169, 1175, 1200, 1209, 1253, 1266, 1323, 1329, 1354, 1376, 1388, 1394, 1424, 1480, 1486, 1508, 1520, 1522, 1552, 1629, 1651, 1652, 1721, 3017, 3039, 3064, 3092, 3095, 3176, 3186, 3197, 3207, 3215, 3503, 3588, 3629, 3638
Zero-point energy: 148.7 kcal/mol
Entropy at 298.15 K (vibrations below 60 cm^-1 counted as 60): 482.1 J/(mol K)
Rotational constants (GHz): 1.424, 0.356, 0.322